## Bond dissociation enthalpy by substituent (calculated, gas phase, 298.15 K, ±0.5 kcal/mol)

substituent,molecule,product,bond dissociation enthalpy (kcal/mol)
silyl,C=Cc1cccc([SiH3])c1,C=Cc1[c]c([SiH3])ccc1 + [H],110.8
4-methoxyphenyl,C=Cc1cccc(-c2ccc(OC)cc2)c1,C=Cc1[c]c(-c2ccc(OC)cc2)ccc1 + [H],111.9
ethyl,C=Cc1cccc(CC)c1,C=Cc1[c]c(CC)ccc1 + [H],112.0
4-chlorophenyl,C=Cc1cccc(-c2ccc(Cl)cc2)c1,C=Cc1[c]c(-c2ccc(Cl)cc2)ccc1 + [H],112.0
4-cyanophenyl,C=Cc1cccc(-c2ccc(C#N)cc2)c1,C=Cc1[c]c(-c2ccc(C#N)cc2)ccc1 + [H],112.1
benzyl,C=Cc1cccc(Cc2ccccc2)c1,C=Cc1[c]c(Cc2ccccc2)ccc1 + [H],112.1
methoxymethyl,C=Cc1cccc(COC)c1,C=Cc1[c]c(COC)ccc1 + [H],112.1
4-pyridyl,C=Cc1cccc(-c2ccncc2)c1,C=Cc1[c]c(-c2ccncc2)ccc1 + [H],112.1
cyclobutyl,C=Cc1cccc(C2CCC2)c1,C=Cc1[c]c(C2CCC2)ccc1 + [H],112.3
acetoxy,C=Cc1cccc(OC(C)=O)c1,C=Cc1[c]c(OC(C)=O)ccc1 + [H],112.8
oxiranyl,C=Cc1cccc(C2CO2)c1,C=Cc1[c]c(C2CO2)ccc1 + [H],113.3
bromo,C=Cc1cccc(Br)c1,C=Cc1[c]c(Br)ccc1 + [H],113.4

substituent,molecule,product,bond dissociation enthalpy (kcal/mol)
ethynyl,C#CCC(=O)NCBr,C#C[CH]C(=O)NCBr + [H],86.4
mercapto,O=C(CS)NCBr,O=C([CH]S)NCBr + [H],87.2
phenyl,O=C(Cc1ccccc1)NCBr,O=C([CH]c1ccccc1)NCBr + [H],88.2
formyl,O=CCC(=O)NCBr,O=C[CH]C(=O)NCBr + [H],90.2
acetyl,CC(=O)CC(=O)NCBr,CC(=O)[CH]C(=O)NCBr + [H],91.2
azidocarbonyl,[N-]=[N+]=NC(=O)CC(=O)NCBr,[N-]=[N+]=NC(=O)[CH]C(=O)NCBr + [H],91.9
carboxy,O=C(O)CC(=O)NCBr,O=C(O)[CH]C(=O)NCBr + [H],93.0
bromo,O=C(CBr)NCBr,O=C([CH]Br)NCBr + [H],93.8
fluoro,O=C(CF)NCBr,O=C([CH]F)NCBr + [H],95.0
dimethoxyphosphoryloxy,COP(=O)(OC)OCC(=O)NCBr,COP(=O)(OC)O[CH]C(=O)NCBr + [H],95.1
H,CC(=O)NCBr,[CH2]C(=O)NCBr + [H],98.2
methylsulfonyl,CS(=O)(=O)CC(=O)NCBr,CS(=O)(=O)[CH]C(=O)NCBr + [H],100.6

substituent,molecule,product,bond dissociation enthalpy (kcal/mol)
tert-butyl,CC(C)(C)N1CCC(C=O)CC1,CC(C)(C)N1C[CH]C(C=O)CC1 + [H],100.0
acetoxy,CC(=O)ON1CCC(C=O)CC1,CC(=O)ON1C[CH]C(C=O)CC1 + [H],100.4
cyclopropyl,O=CC1CCN(C2CC2)CC1,O=CC1[CH]CN(C2CC2)CC1 + [H],100.6
hydroxy,O=CC1CCN(O)CC1,O=CC1[CH]CN(O)CC1 + [H],100.6
dimethylamino,CN(C)N1CCC(C=O)CC1,CN(C)N1C[CH]C(C=O)CC1 + [H],100.6
H,O=CC1CCNCC1,O=CC1[CH]CNCC1 + [H],100.6
cyano,N#CN1CCC(C=O)CC1,N#CN1C[CH]C(C=O)CC1 + [H],100.7
aminomethyl,NCN1CCC(C=O)CC1,NCN1C[CH]C(C=O)CC1 + [H],100.8
trifluoromethyl,O=CC1CCN(C(F)(F)F)CC1,O=CC1[CH]CN(C(F)(F)F)CC1 + [H],101.0
formyl,O=CC1CCN(C=O)CC1,O=CC1[CH]CN(C=O)CC1 + [H],101.1
methylthio,CSN1CCC(C=O)CC1,CSN1C[CH]C(C=O)CC1 + [H],101.1
ethynyl,C#CN1CCC(C=O)CC1,C#CN1C[CH]C(C=O)CC1 + [H],101.4